Computed electron affinities of radicals (isolated molecules, 298.15 K, from a machine-learned potential, ±2 kJ/mol)

{"radical": "CN(C)c1cccc(C(=O)CC[NH])c1", "anion": "CN(C)c1cccc(C(=O)CC[NH-])c1", "electron_affinity_kj_per_mol": 132}
{"radical": "CN(C)c1cccc(C(=O)[CH]CN)c1", "anion": "CN(C)c1cccc(C(=O)[CH-]CN)c1", "electron_affinity_kj_per_mol": 210}
{"radical": "CN(C)c1cccc(C(=O)[CH]Cl)c1", "anion": "CN(C)c1cccc(C(=O)[CH-]Cl)c1", "electron_affinity_kj_per_mol": 214}
{"radical": "CN(C)c1cccc(C(=O)[CH]CO)c1", "anion": "CN(C)c1cccc(C(=O)[CH-]CO)c1", "electron_affinity_kj_per_mol": 223}
{"radical": "CN(C)c1cccc(C(=O)CC[O])c1", "anion": "CN(C)c1cccc(C(=O)CC[O-])c1", "electron_affinity_kj_per_mol": 244}
{"radical": "CN(C)c1cccc(C(=O)[CH]C=O)c1", "anion": "CN(C)c1cccc(C(=O)[CH-]C=O)c1", "electron_affinity_kj_per_mol": 282}